# Calculated enthalpies of isomers (isolated molecules, 298.15 K, machine-learned potential, ±1.1 kJ/mol)

## C3H4OS

{"isomer": "C#C[S@@](C)=O", "enthalpy_above_the_lowest_of_these_kj_per_mol": 210}
{"isomer": "CC(=O)C=S", "enthalpy_above_the_lowest_of_these_kj_per_mol": 5}
{"isomer": "S=C[C@@H]1CO1", "enthalpy_above_the_lowest_of_these_kj_per_mol": 117}
{"isomer": "O=C=CCS", "enthalpy_above_the_lowest_of_these_kj_per_mol": 24}
{"isomer": "C#C[C@@H](O)S", "enthalpy_above_the_lowest_of_these_kj_per_mol": 127}
{"isomer": "O=C/C=C\\S", "enthalpy_above_the_lowest_of_these_kj_per_mol": 0}
{"isomer": "CC(=S)C=O", "enthalpy_above_the_lowest_of_these_kj_per_mol": 6}
{"isomer": "CSC=C=O", "enthalpy_above_the_lowest_of_these_kj_per_mol": 24}
{"isomer": "O[C@@H]1C=C1S", "enthalpy_above_the_lowest_of_these_kj_per_mol": 167}
{"isomer": "O=CCC=S", "enthalpy_above_the_lowest_of_these_kj_per_mol": 30}
{"isomer": "CC(S)=C=O", "enthalpy_above_the_lowest_of_these_kj_per_mol": 17}
{"isomer": "O=C[C@@H]1CS1", "enthalpy_above_the_lowest_of_these_kj_per_mol": 12}

## C5H10N2O2

{"isomer": "COC(=N)CNC(C)=O", "enthalpy_above_the_lowest_of_these_kj_per_mol": 18}
{"isomer": "CC(=O)OC(=N)CCN", "enthalpy_above_the_lowest_of_these_kj_per_mol": 16}
{"isomer": "CC(=O)OCC(=N)CN", "enthalpy_above_the_lowest_of_these_kj_per_mol": 43}
{"isomer": "COCC(=N)NC(C)=O", "enthalpy_above_the_lowest_of_these_kj_per_mol": 45}
{"isomer": "N=C(CCO)CC(N)=O", "enthalpy_above_the_lowest_of_these_kj_per_mol": 0}
{"isomer": "COC(=O)CC(=N)CN", "enthalpy_above_the_lowest_of_these_kj_per_mol": 54}

## C11H14O4S

{"isomer": "O=S(=O)(O)O[C@@H]1CCC[C@H]1c1ccccc1", "enthalpy_above_the_lowest_of_these_kj_per_mol": 3}
{"isomer": "O=S(=O)(O)O[C@@H]1CCC[C@@H]1c1ccccc1", "enthalpy_above_the_lowest_of_these_kj_per_mol": 0}